## Computed conformers (isolated molecules, atoms numbered as in the SMILES, hydrogens last, machine-learned potential, ±0.004 eV)

### C=C/C=C(/C(=O)S(C)(=O)=O)[S@@](C)=O

conformer: shape, energy above the lowest (eV)
- 1: C1-C2-C3-C4 175°; C3-C4-C5-O6 6°; C4-C5-S7-C8 -173°; C3-C4-S11-C12 -87°, 0.000
- 2: C1-C2-C3-C4 -174°; C3-C4-C5-O6 57°; C4-C5-S7-C8 -119°; C3-C4-S11-C12 81°, 0.103
- 3: C1-C2-C3-C4 175°; C3-C4-C5-O6 -8°; C4-C5-S7-C8 83°; C3-C4-S11-C12 -82°, 0.127
- 4: C1-C2-C3-C4 -175°; C3-C4-C5-O6 -85°; C4-C5-S7-C8 127°; C3-C4-S11-C12 82°, 0.152

### C=C/C=C(\C(=O)S(C)(=O)=O)[S@@](C)=O

- 1: C1-C2-C3-C4 180°; C3-C4-C5-O6 30°; C4-C5-S7-C8 177°; C3-C4-S11-C12 -109°, 0.000
- 2: C1-C2-C3-C4 179°; C3-C4-C5-O6 -137°; C4-C5-S7-C8 169°; C3-C4-S11-C12 -117°, 0.047
- 3: C1-C2-C3-C4 179°; C3-C4-C5-O6 -124°; C4-C5-S7-C8 128°; C3-C4-S11-C12 112°, 0.147
- 4: C1-C2-C3-C4 179°; C3-C4-C5-O6 72°; C4-C5-S7-C8 -125°; C3-C4-S11-C12 73°, 0.173

### O=C(O[C@@H]1NC[C@H](Cc2ccncn2)[C@@]1(S)NO)c1nncs1

- 1: O1-C2-O3-C4 -2°; C2-O3-C4-N5 -165°; C6-C7-C8-C9 178°; C7-C8-C9-C10 139°; C7-C15-S16-H34 77°; hydrogen bond N17-H···O1 2.20 Å; hydrogen bond O18-H···N14 2.08 Å, 0.000
- 2: O1-C2-O3-C4 -5°; C2-O3-C4-N5 -74°; C6-C7-C8-C9 65°; C7-C8-C9-C10 -140°; C7-C15-S16-H34 -81°, 0.055
- 3: O1-C2-O3-C4 2°; C2-O3-C4-N5 -147°; C6-C7-C8-C9 160°; C7-C8-C9-C10 -112°; C7-C15-S16-H34 -170°; hydrogen bond N17-H···N14 2.13 Å; hydrogen bond O18-H···O1 2.14 Å, 0.124
- 4: O1-C2-O3-C4 -1°; C2-O3-C4-N5 -166°; C6-C7-C8-C9 78°; C7-C8-C9-C10 -111°; C7-C15-S16-H34 -85°, 0.126
- 5: O1-C2-O3-C4 2°; C2-O3-C4-N5 -146°; C6-C7-C8-C9 173°; C7-C8-C9-C10 112°; C7-C15-S16-H34 -64°; hydrogen bond O18-H···O1 2.16 Å, 0.203

### CC(C)(C)C(=O)/C=C\[C@@H](O)[N+](=O)[O-]

- 1: C1-C2-C5-O6 111°; C2-C5-C7-C8 -142°; C7-C8-C9-O10 -52°; C8-C9-O10-H26 41°; C8-C9-N11-O12 82°; hydrogen bond O10-H···O6 1.73 Å, 0.000
- 2: C1-C2-C5-O6 120°; C2-C5-C7-C8 -177°; C7-C8-C9-O10 -30°; C8-C9-O10-H26 43°; C8-C9-N11-O12 75°; hydrogen bond O10-H···O6 1.68 Å, 0.010
- 3: C1-C2-C5-O6 -114°; C2-C5-C7-C8 152°; C7-C8-C9-O10 162°; C8-C9-O10-H26 166°; C8-C9-N11-O12 -146°, 0.055
- 4: C1-C2-C5-O6 120°; C2-C5-C7-C8 178°; C7-C8-C9-O10 162°; C8-C9-O10-H26 173°; C8-C9-N11-O12 20°, 0.058
- 5: C1-C2-C5-O6 -2°; C2-C5-C7-C8 -174°; C7-C8-C9-O10 157°; C8-C9-O10-H26 173°; C8-C9-N11-O12 20°, 0.059

### CS(=O)(=O)CC(=O)/C=C(/O)Br

- 1: C1-S2-C5-C6 61°; S2-C5-C6-O7 -94°; C5-C6-C8-C9 173°; C8-C9-O10-H18 180°, 0.000
- 2: C1-S2-C5-C6 61°; S2-C5-C6-O7 -99°; C5-C6-C8-C9 174°; C8-C9-O10-H18 -3°, 0.068
- 3: C1-S2-C5-C6 -70°; S2-C5-C6-O7 84°; C5-C6-C8-C9 7°; C8-C9-O10-H18 -177°, 0.078

### CS(=O)(=O)CC(=O)/C=C(\O)Br

- 1: C1-S2-C5-C6 65°; S2-C5-C6-O7 -89°; C5-C6-C8-C9 -179°; C8-C9-O10-H18 1°; hydrogen bond O10-H···O7 1.60 Å, 0.000
- 2: C1-S2-C5-C6 -168°; S2-C5-C6-O7 121°; C5-C6-C8-C9 180°; C8-C9-O10-H18 -1°; hydrogen bond O10-H···O7 1.60 Å, 0.087
- 3: C1-S2-C5-C6 70°; S2-C5-C6-O7 91°; C5-C6-C8-C9 178°; C8-C9-O10-H18 1°; hydrogen bond O10-H···O7 1.58 Å, 0.124
- 4: C1-S2-C5-C6 -57°; S2-C5-C6-O7 86°; C5-C6-C8-C9 19°; C8-C9-O10-H18 34°; hydrogen bond O10-H···O3 1.66 Å, 0.215